A relaxed molecule, calculated positions (bohr). Atoms in the order of the SMILES, hydrogens last

| atom | x (bohr) | y (bohr) | z (bohr) |
| --- | --- | --- | --- |
| C1 | 6.468 | -5.299 | 7.529 |
| C2 | 3.967 | -4.599 | 6.411 |
| O3 | 2.006 | -5.697 | 6.736 |
| O4 | 4.202 | -2.494 | 4.957 |
| C5 | 2.024 | -1.590 | 3.826 |
| C6 | 2.160 | 0.396 | 2.296 |
| C7 | -0.068 | 1.462 | 1.021 |
| C8 | -0.211 | 4.266 | 0.510 |
| C9 | 0.178 | 2.464 | -1.641 |
| C10 | -1.876 | 1.975 | -3.502 |
| C11 | -2.444 | -0.497 | -4.226 |
| C12 | -4.320 | -0.998 | -5.990 |
| C13 | -5.645 | 1.009 | -7.044 |
| Cl14 | -7.997 | 0.405 | -9.241 |
| C15 | -5.123 | 3.484 | -6.359 |
| C16 | -3.238 | 3.950 | -4.587 |
| H17 | 7.041 | -3.843 | 8.866 |
| H18 | 6.300 | -7.100 | 8.491 |
| H19 | 7.897 | -5.391 | 6.057 |
| H20 | 0.315 | -2.604 | 4.293 |
| H21 | 3.980 | 1.270 | 1.952 |
| H22 | -1.847 | 0.547 | 1.444 |
| H23 | 1.371 | 5.412 | 1.102 |
| H24 | -2.043 | 5.149 | 0.686 |
| H25 | 2.075 | 2.396 | -2.409 |
| H26 | -1.410 | -2.048 | -3.384 |
| H27 | -4.762 | -2.911 | -6.542 |
| H28 | -6.178 | 5.015 | -7.199 |
| H29 | -2.822 | 5.875 | -4.042 |

SMILES: CC(=O)O/C=C/[C@H]1C[C@@H]1c1ccc(Cl)cc1